Distorted molecules, calculated positions (pm), relaxed positions (pm), forces (nN, ±0.014) and work on the way back, half of force times distance (zJ). Atoms in the order of the SMILES, hydrogens last

## CC(C)[C@H]1C(=O)N[C@@H]1S

atom,x (pm),y (pm),z (pm),x0 (pm),y0 (pm),z0 (pm),Fx (nN),Fy (nN),Fz (nN),work (zJ)
C1,167.3,-100.8,-55.4,167.3,-100.8,-55.4,0.027,0.022,-0.021,0
C2,16.5,-92.5,-35.9,16.5,-92.5,-35.9,-0.045,0.043,0.006,0
C3,-57.9,-137.7,-160.9,-57.9,-137.7,-160.9,0.004,-0.056,-0.034,0
C4,-24.8,49.0,1.0,-24.8,49.0,1.0,-0.111,-0.214,-0.039,0
C5,-168.5,66.8,53.4,-168.5,66.8,53.4,-0.110,-0.081,-0.088,0
O6,-279.2,43.5,12.4,-279.2,43.5,12.4,0.030,0.041,0.014,0
N7,-122.5,117.9,171.9,-122.5,117.9,171.9,-0.091,-0.276,0.115,0
C8,18.6,102.5,140.2,18.6,102.5,140.2,-0.450,1.098,-0.812,0
S9,113.2,258.7,139.5,121.6,250.2,150.2,6.246,-5.932,7.836,93
H10,221.9,-69.4,33.6,221.9,-69.4,33.6,-0.001,0.001,-0.004,0
H11,198.4,-36.4,-137.9,198.4,-36.4,-137.9,-0.011,-0.005,0.017,0
H12,197.3,-202.7,-79.4,197.3,-202.7,-79.4,0.007,-0.015,0.002,0
H13,-12.0,-158.0,47.2,-12.0,-158.0,47.2,-0.005,-0.021,0.015,0
H14,-32.6,-240.9,-185.2,-32.6,-240.9,-185.2,-0.009,0.040,0.009,0
H15,-165.7,-130.2,-147.6,-165.7,-130.2,-147.6,0.009,0.003,0.000,0
H16,-29.7,-75.5,-246.1,-29.7,-75.5,-246.1,-0.004,-0.004,0.014,0
H17,-0.9,118.7,-79.6,-0.9,118.7,-79.6,-0.004,-0.046,0.027,0
H18,-169.5,146.1,256.4,-169.5,146.1,256.4,0.024,0.000,-0.040,0
H19,69.5,28.0,201.5,69.5,28.0,201.5,0.339,0.553,0.033,0
H20,52.2,321.2,60.3,52.2,321.2,60.3,-5.848,4.844,-7.053,0

Sum of the work: 93 zJ. Energy above the relaxed shape: 82 zJ

## CC#C/C(=C/C(N)=O)C1CC1

atom,x (pm),y (pm),z (pm),x0 (pm),y0 (pm),z0 (pm),Fx (nN),Fy (nN),Fz (nN),work (zJ)
C1,132.1,231.0,273.4,132.8,230.3,274.1,-0.598,0.430,-1.437,-1
C2,93.1,144.0,163.7,89.4,142.5,165.9,-1.324,-1.545,-1.693,2
C3,57.2,68.9,73.7,54.9,69.8,75.7,1.772,4.105,4.818,5
C4,8.8,-11.7,-25.4,9.0,-16.2,-29.4,1.930,-3.705,-5.618,20
C5,101.6,-59.6,-118.9,99.7,-58.7,-120.3,-2.531,0.340,0.784,2
C6,72.9,-148.4,-236.3,72.7,-147.5,-235.6,1.620,0.119,-0.041,0
N7,188.1,-185.1,-308.2,185.3,-180.6,-305.6,-1.009,4.256,5.222,18
O8,-37.4,-185.9,-270.1,-37.1,-187.8,-270.3,-0.164,-0.253,-0.299,0
C9,-133.1,-46.5,-29.2,-134.3,-51.7,-29.0,-0.053,-2.579,-1.207,7
C10,-203.7,-68.7,101.3,-206.2,-66.2,103.3,-1.329,-0.518,1.209,2
C11,-234.4,48.8,16.6,-235.3,51.5,16.2,-1.092,3.052,0.218,5
H12,57.0,244.8,347.6,53.1,244.0,346.9,-1.407,0.045,0.491,3
H13,162.6,327.6,237.6,160.6,328.1,235.1,0.098,0.734,-0.370,1
H14,213.7,189.7,323.2,219.2,188.3,325.2,2.481,-1.168,1.329,9
H15,202.8,-26.3,-109.1,201.8,-25.0,-108.2,0.656,0.183,0.267,0
H16,177.4,-248.9,-378.1,175.5,-248.8,-378.6,-0.163,-2.948,-3.172,1
H17,277.8,-160.8,-268.2,276.6,-162.0,-268.9,-0.487,-0.564,-0.726,1
H18,-163.6,-113.6,-109.6,-164.2,-117.3,-108.9,0.583,0.550,0.392,-1
H19,-149.7,-51.0,192.1,-148.4,-48.5,192.7,0.532,0.328,0.261,1
H20,-279.0,-146.3,114.8,-279.4,-145.2,109.7,0.535,0.166,-0.804,2
H21,-326.9,55.4,-40.8,-328.7,54.1,-37.8,0.416,-0.279,0.456,0
H22,-195.9,146.2,49.5,-196.8,147.2,47.9,-0.461,-0.744,-0.076,0

Sum of the work: 74 zJ. Energy above the relaxed shape: 73 zJ

## OB(O)c1cnco1

atom,x (pm),y (pm),z (pm),x0 (pm),y0 (pm),z0 (pm),Fx (nN),Fy (nN),Fz (nN),work (zJ)
O1,-98.7,-189.2,85.5,-104.5,-191.9,68.5,1.720,-5.094,-4.513,40
B2,-77.1,-63.8,86.3,-74.9,-60.7,88.8,1.212,8.531,4.610,20
O3,-122.9,12.2,198.5,-116.8,14.8,194.4,11.473,7.442,-12.485,70
C4,17.5,17.9,-9.5,13.5,11.5,-15.5,-12.235,-26.483,3.299,99
C5,73.8,114.8,-34.0,60.6,138.6,-26.0,3.456,38.663,12.836,489
N6,130.0,150.3,-145.0,136.8,152.1,-141.0,4.232,12.113,1.854,29
C7,122.3,39.4,-186.1,132.3,34.1,-193.8,13.557,-4.160,-24.184,172
O8,63.5,-45.2,-133.1,60.9,-56.7,-125.8,-10.237,-18.641,7.207,147
H9,-163.5,-225.2,139.4,-159.3,-232.7,135.5,-2.441,-1.380,2.375,-5
H10,-177.8,-27.7,246.6,-171.8,-30.8,258.1,-10.840,-7.944,9.845,36
H11,34.9,217.9,49.7,44.4,220.7,41.5,2.669,-4.668,-3.494,20
H12,183.4,0.9,-281.2,178.9,1.1,-285.0,-2.569,1.623,2.654,1

Sum of the work: 1120 zJ. Energy above the relaxed shape: 1101 zJ

## O[C@H]1CC[C@H]1CF

atom,x (pm),y (pm),z (pm),x0 (pm),y0 (pm),z0 (pm),Fx (nN),Fy (nN),Fz (nN),work (zJ)
O1,55.7,114.0,-163.7,41.4,122.0,-159.9,-7.970,6.063,5.255,91
C2,-57.3,35.3,-105.1,-45.5,30.4,-97.7,17.281,-3.838,4.312,127
C3,18.6,-128.8,-92.8,4.5,-114.3,-101.4,-6.382,3.460,-20.560,158
C4,-36.2,-133.6,22.8,-42.6,-130.4,45.0,-7.413,-3.151,23.702,282
C5,-37.6,16.8,53.5,-48.5,24.0,57.2,-13.149,2.496,0.359,81
C6,74.0,74.1,110.6,74.5,81.6,121.2,2.622,6.857,9.126,75
F7,64.9,230.4,92.0,70.2,220.8,111.3,0.523,-5.093,0.306,29
H8,24.9,201.5,-98.3,26.2,208.9,-122.0,3.626,-4.212,-4.803,44
H9,-150.9,19.9,-131.8,-147.0,39.0,-137.4,-6.686,0.440,-3.431,1
H10,115.4,-138.9,-106.6,113.1,-115.5,-109.6,7.207,0.400,-0.910,-2
H11,-37.4,-166.6,-184.0,-38.0,-180.6,-176.3,1.540,-1.227,1.905,15
H12,-147.7,-168.2,48.1,-141.2,-175.1,52.6,3.933,0.392,-1.860,7
H13,31.7,-183.3,105.5,24.7,-182.1,113.2,-2.382,0.367,-1.910,1
H14,-134.2,68.0,114.0,-136.9,65.9,105.1,3.167,-2.731,-2.223,8
H15,149.0,35.6,58.4,165.6,48.5,71.5,6.825,-0.649,-3.488,30
H16,108.5,61.9,234.1,79.4,56.8,227.2,-2.744,0.426,-5.782,59

Sum of the work: 1007 zJ. Energy above the relaxed shape: 1041 zJ

## CC#C/C=C(\C)C1CCC1

atom,x (pm),y (pm),z (pm),x0 (pm),y0 (pm),z0 (pm),Fx (nN),Fy (nN),Fz (nN),work (zJ)
C1,-215.2,405.7,152.8,-215.2,405.7,152.8,-0.027,0.021,0.038,0
C2,-167.1,283.6,89.2,-167.1,283.6,89.2,-0.002,-0.007,-0.004,0
C3,-127.0,182.2,36.8,-127.0,182.2,36.8,-0.011,0.009,-0.002,0
C4,-81.0,64.0,-28.4,-81.0,64.0,-28.4,0.020,0.006,-0.013,0
C5,-9.7,-32.9,31.5,-9.7,-32.9,31.5,0.015,-0.024,-0.051,0
C6,29.8,-27.7,175.7,29.8,-27.7,175.7,0.063,0.008,0.032,0
C7,35.8,-154.1,-43.0,35.8,-154.1,-43.0,-0.093,-0.138,0.071,0
C8,27.9,-163.1,-196.8,27.9,-163.1,-196.8,-0.027,-0.015,-0.004,0
C9,160.7,-241.8,-193.7,160.7,-241.8,-193.7,-0.055,-0.144,0.007,0
C10,188.3,-181.0,-54.7,188.3,-181.0,-54.7,-4.792,-8.419,0.809,0
H11,-321.1,397.6,177.3,-321.1,397.6,177.3,0.033,0.000,-0.008,0
H12,-160.6,425.5,244.9,-160.6,425.5,244.9,-0.010,-0.006,-0.016,0
H13,-202.3,491.3,86.8,-202.3,491.3,86.8,0.000,-0.004,-0.003,0
H14,-106.6,53.9,-133.1,-106.6,53.9,-133.1,0.000,-0.003,0.013,0
H15,138.6,-29.6,185.3,138.6,-29.6,185.3,-0.038,-0.003,0.002,0
H16,-8.3,-115.3,228.6,-8.3,-115.3,228.6,-0.006,-0.002,0.002,0
H17,-7.9,61.9,224.4,-7.9,61.9,224.4,-0.008,0.002,-0.002,0
H18,-11.1,-242.7,1.0,-11.1,-242.7,1.0,-0.028,0.031,-0.020,0
H19,-59.5,-210.4,-240.9,-59.5,-210.4,-240.9,0.017,0.022,-0.002,0
H20,42.7,-65.0,-241.9,42.7,-65.0,-241.9,-0.008,0.002,-0.014,0
H21,142.9,-349.0,-186.7,142.9,-349.0,-186.7,-0.007,0.012,-0.039,0
H22,232.8,-222.7,-272.8,232.8,-222.7,-272.8,0.008,0.011,0.015,0
H23,235.4,-243.5,20.8,235.4,-243.5,20.8,-0.103,-0.150,0.001,0
H24,236.1,-98.2,-61.9,242.6,-86.8,-62.9,5.062,8.792,-0.809,67

Sum of the work: 67 zJ. Energy above the relaxed shape: 58 zJ